Computed bond lengths and angles (isolated molecules, atoms numbered as in the SMILES, hydrogens last)

**CN(/C=C/Cc1ccccc1)CO**

bond: length (Å)
C1-N2: 1.447
N2-C3: 1.391
C3=C4: 1.340
C4-C5: 1.509
C5-C6: 1.503
C6:C7: 1.394
C7:C8: 1.391
C8:C9: 1.391
C9:C10: 1.391
C10:C11: 1.391
N2-C12: 1.432
C12-O13: 1.420
C11:C6: 1.394

angle: value (degrees)
C1-N2-C3: 117.2
C1-N2-C12: 115.5
C3-N2-C12: 115.1
N2-C3-C4: 126.8
C3-C4-C5: 123.9
C4-C5-C6: 114.0
C5-C6-C7: 120.6
C5-C6-C11: 120.8
C7-C6-C11: 118.6
C6-C7-C8: 120.9
C7-C8-C9: 120.1
C8-C9-C10: 119.6
C9-C10-C11: 120.1
C10-C11-C6: 120.8

**CN(/C=C\Cc1ccccc1)Cc1ccco1**

bond: length (Å)
C1-N2: 1.450
N2-C3: 1.401
C3=C4: 1.340
C4-C5: 1.502
C5-C6: 1.515
C6:C7: 1.395
C7:C8: 1.391
C8:C9: 1.390
C9:C10: 1.391
C10:C11: 1.390
N2-C12: 1.454
C12-C13: 1.490
C13:C14: 1.356
C14:C15: 1.435
C15:C16: 1.354
C16:O17: 1.362
C11:C6: 1.395
O17:C13: 1.361

angle: value (degrees)
C1-N2-C3: 114.8
C1-N2-C12: 112.8
C3-N2-C12: 117.1
N2-C3-C4: 125.4
C3-C4-C5: 124.8
C4-C5-C6: 116.0
C5-C6-C7: 120.0
C5-C6-C11: 121.4
C7-C6-C11: 118.6
C6-C7-C8: 120.8
C7-C8-C9: 120.1
C8-C9-C10: 119.5
C9-C10-C11: 120.2
C10-C11-C6: 120.7

**CN(/C=C/Cl)CC(C)(C)C**

bond: length (Å)
C1-N2: 1.440
N2-C3: 1.367
C3=C4: 1.343
C4-Cl5: 1.733
N2-C6: 1.446
C6-C7: 1.539
C7-C8: 1.526
C7-C9: 1.526
C7-C10: 1.527

angle: value (degrees)
C1-N2-C3: 118.4
C1-N2-C6: 120.9
C3-N2-C6: 120.0
N2-C3-C4: 125.7
C3-C4-Cl5: 120.1
N2-C6-C7: 117.3
C6-C7-C8: 110.4
C6-C7-C9: 110.8
C6-C7-C10: 107.0
C8-C7-C9: 109.6
C8-C7-C10: 109.6
C9-C7-C10: 109.4

**CN(/C=C/Cl)CC=O**

bond: length (Å)
C1-N2: 1.454
N2-C3: 1.389
C3=C4: 1.339
C4-Cl5: 1.728
N2-C6: 1.443
C6-C7: 1.515
C7=O8: 1.204

angle: value (degrees)
C1-N2-C3: 114.9
C1-N2-C6: 115.0
C3-N2-C6: 115.8
N2-C3-C4: 125.8
C3-C4-Cl5: 120.5
N2-C6-C7: 111.2
C6-C7-O8: 123.2